Geometry (calculated, gas phase, Å, at the energy minimum)

35
C15H14BrN3OS
H 1.9780 -4.9832 -0.8773
C 0.3084 0.0401 -0.7546
O 1.6674 -3.7359 -2.5013
H 3.4566 -2.2032 -4.4513
C 1.6536 -1.3723 -2.5641
H 0.9926 -1.7197 -3.3596
C -0.6496 3.3236 2.6446
N 0.0393 1.7506 0.9283
H -0.2437 5.0391 4.0710
C 0.8918 -0.6129 -1.5878
H 4.8087 -1.3212 -3.7265
C 2.8148 -0.5858 -3.1844
C -0.9327 2.2491 1.7568
H 1.5362 -5.7471 -2.4205
C -2.1748 1.6474 1.6608
C 2.1270 -4.9613 -1.9609
H -6.3387 3.9088 4.9788
H 4.3282 -2.2518 -1.6614
H 3.2468 0.1029 -2.4622
Br 2.2704 0.5058 -4.6867
H -4.6759 3.4576 5.4194
H 3.1830 -5.1131 -2.1828
C 2.3509 -2.6314 -1.9760
C -4.3553 2.2028 2.9973
S -2.1104 0.4078 0.4706
N 3.7427 -2.5936 -2.4114
C -3.3462 1.9532 2.3762
C -5.3508 3.6778 4.5908
C 3.7994 -1.6852 -3.5554
C -0.4371 0.7769 0.1999
C -0.4425 4.2361 3.4063
H -6.0061 1.7842 3.9993
H 2.3129 -2.6532 -0.8829
N -5.4698 2.5634 3.6534
H -4.9753 4.5440 4.0535
SMILES: C#Cc1nc(C#C[C@H]2[C@H](Br)CN[C@@H]2OC)sc1C#CNC